Tautomers, computed (isolated molecules, 298.15 K, from a machine-learned potential, ±0.5 kcal/mol)

tautomer A	tautomer B	ΔH (A to B) (kcal/mol)	ΔG (A to B) (kcal/mol)
CC(C)CC(C)OC(O)C=N	CC(C)CC(C)OC(=O)CN	-22.4	-23.2
CC(C)CC(C)OC(O)=CN	CC(C)CC(C)OC(=O)CN	-26.4	-26.9